Conformers (calculated, gas phase, atoms numbered as in the SMILES, hydrogens last, ±0.1 kcal/mol):

**CC(C)(C)[C@@H]1CC[C@@H](C(C)(C)C)CC1**

conformer	shape	relative energy (kcal/mol)
1	C1-C2-C5-C6 -176°; C7-C8-C9-C10 -177°; C2 on C5 equatorial; C9 on C8 equatorial	0.00
2	C1-C2-C5-C6 54°; C7-C8-C9-C10 175°	5.11

**CC(C)(C)[C@@H]1CC[C@H](Cl)CC1**

conformer	shape	relative energy (kcal/mol)
1	C1-C2-C5-C6 -177°; C2 on C5 equatorial; Cl9 on C8 axial	0.00
2	C1-C2-C5-C6 71°	5.48
3	C1-C2-C5-C6 -167°	5.56